# Geometry and vibrations, computed (isolated molecules, Å, at the energy minimum)

## NC[C@@]1(/C=C/[C@H]2CN2)CCCCC[C@@H]1O, C12H22N2O

Frequencies (harmonic, cm-1): 44, 53, 89, 104, 128, 139, 168, 195, 232, 245, 267, 282, 291, 329, 344, 359, 387, 395, 467, 480, 521, 526, 585, 611, 745, 758, 774, 816, 820, 850, 875, 886, 900, 905, 924, 958, 961, 974, 987, 1013, 1018, 1029, 1056, 1074, 1087, 1106, 1111, 1126, 1132, 1137, 1152, 1168, 1183, 1190, 1238, 1242, 1265, 1270, 1285, 1303, 1312, 1319, 1340, 1343, 1360, 1369, 1382, 1392, 1393, 1398, 1410, 1422, 1441, 1484, 1489, 1492, 1494, 1509, 1513, 1514, 1517, 1644, 1714, 2927, 2988, 3011, 3022, 3028, 3038, 3046, 3055, 3060, 3065, 3076, 3085, 3094, 3094, 3129, 3133, 3189, 3222, 3498, 3512, 3590, 3592
Zero-point energy: 880.9 kJ/mol
Entropy at 298.15 K (vibrations below 60 cm^-1 counted as 60): 510.1 J/(mol K)
Rotational constants (GHz): 0.681, 0.475, 0.375

37
C12H22N2O
N -0.4734 -0.9568 -3.0583
C -0.6494 -1.6620 -1.7844
C -0.1105 -0.8491 -0.5900
C -0.9109 0.4275 -0.5138
C -0.5154 1.6797 -0.7517
C -1.4047 2.8558 -0.5985
C -2.5073 2.8976 0.3825
N -1.2505 3.6141 0.6606
C -0.4273 -1.6831 0.6711
C -0.1856 -0.9651 2.0021
C 1.2059 -1.1620 2.6017
C 2.3600 -1.0676 1.5997
C 2.1517 -0.0782 0.4539
C 1.4164 -0.6742 -0.7432
O 1.7728 0.1071 -1.8718
H -0.7354 -1.5515 -3.8322
H -1.0758 -0.1429 -3.0828
H -0.0948 -2.6011 -1.8415
H -1.6980 -1.9118 -1.5858
H -1.9492 0.2714 -0.2218
H 0.5023 1.8776 -1.0612
H -1.5383 3.4560 -1.4916
H -3.3856 3.4788 0.1388
H -2.6794 2.0452 1.0233
H -1.3775 4.6025 0.4764
H -1.4818 -1.9649 0.6085
H 0.1405 -2.6185 0.6329
H -0.9226 -1.3052 2.7314
H -0.3723 0.1013 1.8628
H 1.2521 -2.1340 3.0985
H 1.3436 -0.4130 3.3840
H 2.5548 -2.0528 1.1675
H 3.2664 -0.8004 2.1443
H 3.1221 0.2281 0.0620
H 1.6528 0.8289 0.8006
H 1.8101 -1.6947 -0.8775
H 1.1941 -0.1827 -2.5964

## NC[C@@]1(/C=C\[C@@H]2CN2)CCCCC[C@@H]1O, C12H22N2O

Frequencies (harmonic, cm-1): 18, 62, 82, 101, 137, 155, 180, 204, 233, 265, 274, 297, 310, 312, 344, 358, 382, 432, 449, 496, 527, 552, 594, 695, 710, 751, 758, 798, 828, 849, 862, 870, 881, 895, 915, 933, 954, 966, 980, 1000, 1011, 1019, 1051, 1076, 1088, 1099, 1107, 1119, 1126, 1135, 1140, 1169, 1194, 1208, 1229, 1242, 1255, 1263, 1286, 1293, 1299, 1323, 1337, 1346, 1368, 1373, 1378, 1385, 1392, 1397, 1402, 1420, 1464, 1476, 1487, 1491, 1493, 1502, 1507, 1512, 1514, 1646, 1698, 2968, 3015, 3015, 3018, 3027, 3031, 3035, 3063, 3064, 3069, 3073, 3077, 3093, 3124, 3148, 3177, 3186, 3218, 3496, 3522, 3587, 3618
Zero-point energy: 881.4 kJ/mol
Entropy at 298.15 K (vibrations below 60 cm^-1 counted as 60): 506.7 J/(mol K)
Rotational constants (GHz): 0.948, 0.376, 0.327

37
C12H22N2O
N -0.5066 2.5583 -0.9265
C -0.4025 1.1271 -1.2330
C 0.1811 0.3317 -0.0507
C -0.6425 0.5523 1.2040
C -1.9535 0.3579 1.3936
C -2.9650 -0.1317 0.4349
C -4.2513 0.5960 0.2706
N -4.2050 -0.6412 1.0552
C 0.1829 -1.1673 -0.4312
C 1.3648 -1.6865 -1.2604
C 2.5397 -2.1556 -0.4035
C 3.3174 -1.0499 0.3004
C 2.4661 -0.0663 1.0976
C 1.6216 0.8438 0.2116
O 1.6160 2.1288 0.8119
H -0.7399 3.0828 -1.7581
H -1.2560 2.7032 -0.2603
H 0.2700 1.0159 -2.0866
H -1.3653 0.6956 -1.5212
H -0.0871 0.9396 2.0490
H -2.3657 0.5796 2.3721
H -2.6142 -0.6648 -0.4362
H -4.7242 0.5771 -0.7018
H -4.4220 1.4886 0.8554
H -4.5668 -1.4083 0.5017
H -0.7410 -1.3707 -0.9760
H 0.1227 -1.7603 0.4836
H 1.0146 -2.5395 -1.8444
H 1.6959 -0.9402 -1.9878
H 2.1495 -2.8512 0.3456
H 3.2315 -2.7284 -1.0248
H 3.8876 -0.4822 -0.4410
H 4.0507 -1.5114 0.9646
H 1.8369 -0.5943 1.8197
H 3.1208 0.5895 1.6713
H 2.1185 0.9153 -0.7651
H 1.0204 2.6669 0.2657

## N#CCCC(=O)/N=C/C(=O)O, C6H6N2O3

Frequencies (harmonic, cm-1): 28, 59, 66, 72, 148, 151, 176, 232, 276, 361, 372, 498, 538, 590, 613, 661, 697, 739, 793, 898, 935, 964, 1010, 1046, 1068, 1141, 1197, 1251, 1309, 1317, 1337, 1402, 1417, 1465, 1481, 1689, 1786, 1840, 2303, 3059, 3083, 3100, 3130, 3132, 3686
Zero-point energy: 317.7 kJ/mol
Entropy at 298.15 K (vibrations below 60 cm^-1 counted as 60): 446.6 J/(mol K)
Rotational constants (GHz): 3.280, 0.382, 0.358

17
C6H6N2O3
N 3.4738 -3.0551 0.8025
C 2.9557 -2.0250 0.8789
C 2.2681 -0.7377 0.9602
C 0.8551 -0.8391 0.3981
C 0.1449 0.4838 0.4669
O 0.5989 1.4787 0.9689
N -1.1746 0.4389 -0.0741
C -1.5021 1.3699 -0.8738
C -2.8966 1.3881 -1.4348
O -3.2542 2.2409 -2.1967
O -3.6790 0.3927 -1.0168
H 2.2391 -0.4147 1.9991
H 2.8432 0.0073 0.4132
H 0.8619 -1.1778 -0.6395
H 0.2599 -1.5688 0.9484
H -0.8392 2.1734 -1.1880
H -3.1548 -0.1555 -0.4125

## N#CCCC(=O)/N=C\C(=O)O, C6H6N2O3

Frequencies (harmonic, cm-1): 29, 46, 65, 108, 136, 152, 227, 247, 295, 367, 445, 474, 522, 574, 598, 653, 715, 753, 797, 854, 926, 946, 970, 1044, 1066, 1137, 1182, 1200, 1298, 1323, 1339, 1408, 1428, 1467, 1483, 1722, 1783, 1816, 2300, 3063, 3084, 3113, 3136, 3162, 3764
Zero-point energy: 318.3 kJ/mol
Entropy at 298.15 K (vibrations below 60 cm^-1 counted as 60): 439.4 J/(mol K)
Rotational constants (GHz): 2.129, 0.574, 0.510

17
C6H6N2O3
N 3.0097 3.1209 -0.0946
C 1.9772 2.6461 0.1165
C 0.6772 2.0212 0.3522
C 0.3598 0.9954 -0.7301
C -0.9961 0.3857 -0.4793
O -1.8593 0.8949 0.1875
N -1.2534 -0.7819 -1.2349
C -1.0914 -1.9409 -0.7568
C -0.5321 -2.1824 0.6185
O 0.0096 -1.3380 1.2804
O -0.6942 -3.4565 0.9882
H 0.6866 1.5371 1.3276
H -0.0918 2.7900 0.3794
H 1.1132 0.2099 -0.7586
H 0.3428 1.4619 -1.7166
H -1.3427 -2.8121 -1.3514
H -0.3150 -3.5514 1.8720

## Cc1cscc1N(C)C, C7H11NS

Frequencies (harmonic, cm-1): 86, 149, 177, 198, 236, 244, 298, 311, 359, 393, 477, 496, 551, 575, 668, 729, 763, 798, 882, 891, 959, 1017, 1061, 1075, 1122, 1126, 1184, 1193, 1198, 1256, 1321, 1409, 1418, 1444, 1464, 1488, 1496, 1496, 1504, 1510, 1514, 1533, 1600, 2957, 2971, 3036, 3082, 3089, 3100, 3128, 3133, 3159, 3240, 3259
Zero-point energy: 441.6 kJ/mol
Entropy at 298.15 K (vibrations below 60 cm^-1 counted as 60): 394.4 J/(mol K)
Rotational constants (GHz): 2.173, 1.150, 0.812

20
C7H11NS
C 2.0738 -0.5309 -0.8395
C 0.6861 -1.0817 -0.7202
C 0.2792 -2.2584 -1.2795
S -1.3331 -2.6616 -0.8766
C -1.5125 -1.2327 0.0486
C -0.3668 -0.4780 0.0517
N -0.1783 0.7222 0.7678
C 0.0205 1.8841 -0.0896
C -1.2090 0.9900 1.7514
H 2.1542 0.2047 -1.6407
H 2.7821 -1.3286 -1.0527
H 2.3663 -0.0436 0.0901
H 0.8703 -2.9282 -1.8819
H -2.4438 -1.0271 0.5463
H -0.8992 2.1515 -0.6273
H 0.3242 2.7309 0.5239
H 0.7999 1.6905 -0.8193
H -0.9206 1.8652 2.3307
H -2.1881 1.1919 1.2933
H -1.3054 0.1401 2.4234

## CC[Si@@](C)(CO)[C@]1(SC)CCCO1, C9H20O2SSi

Frequencies (harmonic, cm-1): 35, 39, 72, 85, 89, 95, 117, 129, 131, 148, 160, 174, 206, 217, 229, 248, 262, 279, 332, 381, 414, 431, 464, 614, 634, 666, 689, 711, 739, 749, 770, 787, 816, 838, 859, 928, 937, 956, 974, 979, 982, 986, 1018, 1038, 1046, 1085, 1088, 1125, 1209, 1214, 1244, 1265, 1268, 1269, 1279, 1288, 1322, 1334, 1355, 1383, 1415, 1433, 1457, 1462, 1468, 1469, 1488, 1490, 1498, 1504, 1510, 1520, 1526, 2994, 3024, 3028, 3031, 3049, 3052, 3054, 3059, 3071, 3084, 3100, 3106, 3108, 3113, 3115, 3124, 3140, 3147, 3162, 3764
Zero-point energy: 740.1 kJ/mol
Entropy at 298.15 K (vibrations below 60 cm^-1 counted as 60): 566.3 J/(mol K)
Rotational constants (GHz): 0.810, 0.502, 0.454

33
C9H20O2SSi
C -3.2729 -1.3894 -0.0351
C -2.2310 -0.3203 -0.3814
Si -0.7274 -0.3630 0.7364
C -1.1172 0.3103 2.4298
C -0.0847 -2.1285 0.8425
O 0.3512 -2.6390 -0.4225
C 0.6324 0.6955 -0.0748
S 2.1566 0.8516 0.9621
C 3.0373 -0.6691 0.5604
C 0.2164 2.1287 -0.4135
C 1.1209 2.4830 -1.6057
C 1.5713 1.1215 -2.1527
O 0.9275 0.1224 -1.3418
H -4.1613 -1.2969 -0.6590
H -2.8677 -2.3897 -0.1842
H -3.5950 -1.3135 1.0046
H -1.8971 -0.4469 -1.4141
H -2.6858 0.6726 -0.3231
H -1.5176 1.3234 2.3626
H -0.2243 0.3400 3.0534
H -1.8648 -0.3078 2.9297
H -0.8890 -2.7834 1.1879
H 0.7101 -2.2129 1.5931
H 0.7086 -1.9084 -0.9385
H 2.5503 -1.5528 0.9599
H 4.0213 -0.5667 1.0121
H 3.1481 -0.7684 -0.5162
H 0.3401 2.8072 0.4292
H -0.8321 2.1389 -0.7138
H 1.9803 3.0614 -1.2775
H 0.5821 3.0602 -2.3534
H 1.2604 0.9372 -3.1782
H 2.6532 1.0027 -2.0781